Acidities of CN(C)c1cc(C(C)(C)C)[nH]n1 (calculated, isolated molecules, 298.15 K, ±0.5 kcal/mol):

| ion formed | atom | deprotonation enthalpy (kcal/mol) |
| --- | --- | --- |
| CN(C)c1cc(C(C)(C)C)[n-]n1 | N | 353.3 |